Vibrations of N[C@H]1CC[C@@H](c2ccc(Cl)cc2)C1, C11H14ClN (calculated, isolated molecules, harmonic):

Vibrational wavenumbers, cm⁻¹: 45, 53, 76, 155, 188, 232, 262, 295, 328, 378, 388, 404, 418, 472, 537, 566, 642, 676, 728, 735, 783, 835, 846, 857, 857, 891, 926, 942, 964, 991, 999, 1026, 1032, 1036, 1046, 1111, 1118, 1119, 1165, 1179, 1199, 1219, 1233, 1257, 1296, 1312, 1314, 1325, 1344, 1352, 1375, 1388, 1397, 1444, 1486, 1490, 1503, 1530, 1620, 1646, 1655, 3003, 3041, 3043, 3058, 3068, 3091, 3103, 3120, 3169, 3174, 3207, 3209, 3491, 3576
Zero-point energy: 604 kJ/mol
Entropy at 298.15 K (vibrations below 60 cm^-1 counted as 60): 448.5 J/(mol K)
Rotational constants (GHz): 1.989, 0.312, 0.290